## Calculated enthalpies of isomers (gas phase, 298.15 K, ±1.1 kJ/mol)

### C14H18O2S

isomer: ΔH relative to the lowest isomer listed (kJ/mol)
O=S(=O)(c1ccccc1)[C@@H]1CCC[C@H]2CC[C@@H]21: 28.8
O=S(=O)(c1ccccc1)[C@@H]1CCC[C@@H]2CC[C@H]21: 16.8
O=S(=O)(c1ccccc1)[C@@H]1CCC[C@H]2CC[C@H]21: 3.4
O=S(=O)(c1ccccc1)[C@@H]1CCC[C@@H]2CC[C@@H]21: 0.0

### C12H15NO2

COC(=O)C/C=N\CCc1ccccc1: 11.4
COC(=O)C/C=N/CCc1ccccc1: 0.0